# Bond dissociation enthalpy by substituent, computed (gas phase, 298.15 K, ±0.03 eV)

substituent,molecule,product,bond dissociation enthalpy (eV)
methoxycarbonyl,COC(=O)c1cc2cccc(C(N)=O)c2[nH]1,COC(=O)c1cc2cc[c]c(C(N)=O)c2[nH]1 + [H],4.817
acetyl,CC(=O)c1cc2cccc(C(N)=O)c2[nH]1,CC(=O)c1cc2cc[c]c(C(N)=O)c2[nH]1 + [H],4.818
aminomethyl,NCc1cc2cccc(C(N)=O)c2[nH]1,NCc1cc2cc[c]c(C(N)=O)c2[nH]1 + [H],4.818
methylthio,CSc1cc2cccc(C(N)=O)c2[nH]1,CSc1cc2cc[c]c(C(N)=O)c2[nH]1 + [H],4.818
isopropyl,CC(C)c1cc2cccc(C(N)=O)c2[nH]1,CC(C)c1cc2cc[c]c(C(N)=O)c2[nH]1 + [H],4.818
hydroxymethyl,NC(=O)c1cccc2cc(CO)[nH]c12,NC(=O)c1[c]ccc2cc(CO)[nH]c12 + [H],4.819
formyl,NC(=O)c1cccc2cc(C=O)[nH]c12,NC(=O)c1[c]ccc2cc(C=O)[nH]c12 + [H],4.819
carboxy,NC(=O)c1cccc2cc(C(=O)O)[nH]c12,NC(=O)c1[c]ccc2cc(C(=O)O)[nH]c12 + [H],4.819
vinyl,C=Cc1cc2cccc(C(N)=O)c2[nH]1,C=Cc1cc2cc[c]c(C(N)=O)c2[nH]1 + [H],4.819
tert-butyl,CC(C)(C)c1cc2cccc(C(N)=O)c2[nH]1,CC(C)(C)c1cc2cc[c]c(C(N)=O)c2[nH]1 + [H],4.819
carbamoyl,NC(=O)c1cc2cccc(C(N)=O)c2[nH]1,NC(=O)c1cc2cc[c]c(C(N)=O)c2[nH]1 + [H],4.819
ethyl,CCc1cc2cccc(C(N)=O)c2[nH]1,CCc1cc2cc[c]c(C(N)=O)c2[nH]1 + [H],4.819
H,NC(=O)c1cccc2cc[nH]c12,NC(=O)c1[c]ccc2cc[nH]c12 + [H],4.820
mercapto,NC(=O)c1cccc2cc(S)[nH]c12,NC(=O)c1[c]ccc2cc(S)[nH]c12 + [H],4.820
methyl,Cc1cc2cccc(C(N)=O)c2[nH]1,Cc1cc2cc[c]c(C(N)=O)c2[nH]1 + [H],4.820
phenyl,NC(=O)c1cccc2cc(-c3ccccc3)[nH]c12,NC(=O)c1[c]ccc2cc(-c3ccccc3)[nH]c12 + [H],4.821
ethynyl,C#Cc1cc2cccc(C(N)=O)c2[nH]1,C#Cc1cc2cc[c]c(C(N)=O)c2[nH]1 + [H],4.821
cyclopropyl,NC(=O)c1cccc2cc(C3CC3)[nH]c12,NC(=O)c1[c]ccc2cc(C3CC3)[nH]c12 + [H],4.821
dimethylamino,CN(C)c1cc2cccc(C(N)=O)c2[nH]1,CN(C)c1cc2cc[c]c(C(N)=O)c2[nH]1 + [H],4.824
acetamido,CC(=O)Nc1cc2cccc(C(N)=O)c2[nH]1,CC(=O)Nc1cc2cc[c]c(C(N)=O)c2[nH]1 + [H],4.824
methylsulfonyl,CS(=O)(=O)c1cc2cccc(C(N)=O)c2[nH]1,CS(=O)(=O)c1cc2cc[c]c(C(N)=O)c2[nH]1 + [H],4.825
acetoxy,CC(=O)Oc1cc2cccc(C(N)=O)c2[nH]1,CC(=O)Oc1cc2cc[c]c(C(N)=O)c2[nH]1 + [H],4.826
bromo,NC(=O)c1cccc2cc(Br)[nH]c12,NC(=O)c1[c]ccc2cc(Br)[nH]c12 + [H],4.826
methoxy,COc1cc2cccc(C(N)=O)c2[nH]1,COc1cc2cc[c]c(C(N)=O)c2[nH]1 + [H],4.827
nitro,NC(=O)c1cccc2cc([N+](=O)[O-])[nH]c12,NC(=O)c1[c]ccc2cc([N+](=O)[O-])[nH]c12 + [H],4.827
chloro,NC(=O)c1cccc2cc(Cl)[nH]c12,NC(=O)c1[c]ccc2cc(Cl)[nH]c12 + [H],4.827
trifluoromethyl,NC(=O)c1cccc2cc(C(F)(F)F)[nH]c12,NC(=O)c1[c]ccc2cc(C(F)(F)F)[nH]c12 + [H],4.827
cyano,N#Cc1cc2cccc(C(N)=O)c2[nH]1,N#Cc1cc2cc[c]c(C(N)=O)c2[nH]1 + [H],4.827
amino,NC(=O)c1cccc2cc(N)[nH]c12,NC(=O)c1[c]ccc2cc(N)[nH]c12 + [H],4.829
hydroxy,NC(=O)c1cccc2cc(O)[nH]c12,NC(=O)c1[c]ccc2cc(O)[nH]c12 + [H],4.830
fluoro,NC(=O)c1cccc2cc(F)[nH]c12,NC(=O)c1[c]ccc2cc(F)[nH]c12 + [H],4.831